## Conformers, calculated (isolated molecules, atoms numbered as in the SMILES, hydrogens last, ±0.1 kcal/mol)

### CCO[C@@]12CC[C@H](B(O)O)C[C@H]1CCCO2

conformer,shape,ΔE (kcal/mol)
1,C1-C2-O3-C4 166°; C2-O3-C4-C5 58°; C6-C7-B8-O9 25°; C7-B8-O9-H27 177°; C7-B8-O10-H28 3°; O3 on C4 axial; O16 on C4 equatorial; B8 on C7 axial; C13 on C12 equatorial; O3 on C4 axial; C5 on C4 equatorial; C11 on C12 equatorial,0.00
2,C1-C2-O3-C4 166°; C2-O3-C4-C5 59°; C6-C7-B8-O9 26°; C7-B8-O9-H27 -3°; C7-B8-O10-H28 -177°; O3 on C4 axial; O16 on C4 equatorial; B8 on C7 axial; C13 on C12 equatorial; O3 on C4 axial; C5 on C4 equatorial; C11 on C12 equatorial,0.05
3,C1-C2-O3-C4 166°; C2-O3-C4-C5 58°; C6-C7-B8-O9 29°; C7-B8-O9-H27 177°; C7-B8-O10-H28 -177°; O3 on C4 axial; O16 on C4 equatorial; B8 on C7 axial; C13 on C12 equatorial; O3 on C4 axial; C5 on C4 equatorial; C11 on C12 equatorial,2.67
4,C1-C2-O3-C4 -113°; C2-O3-C4-C5 66°; C6-C7-B8-O9 27°; C7-B8-O9-H27 177°; C7-B8-O10-H28 -177°; O3 on C4 axial; O16 on C4 equatorial; B8 on C7 axial; C13 on C12 equatorial; O3 on C4 axial; C5 on C4 equatorial; C11 on C12 equatorial,4.17
5,C1-C2-O3-C4 165°; C2-O3-C4-C5 58°; C6-C7-B8-O9 -151°; C7-B8-O9-H27 -177°; C7-B8-O10-H28 177°,7.67

### CCO[C@@]12CC[C@H](C)CC[C@@H]1[C@@H](C(=O)O)CC2

conformer,shape,ΔE (kcal/mol)
1,C1-C2-O3-C4 -174°; C2-O3-C4-C5 59°; C11-C12-C13-O14 5°; C12-C13-O15-H37 -179°,0.00
2,C1-C2-O3-C4 -177°; C2-O3-C4-C5 60°; C11-C12-C13-O14 107°; C12-C13-O15-H37 178°,0.04
3,C1-C2-O3-C4 -166°; C2-O3-C4-C5 -55°; C11-C12-C13-O14 103°; C12-C13-O15-H37 178°,0.36
4,C1-C2-O3-C4 174°; C2-O3-C4-C5 168°; C11-C12-C13-O14 28°; C12-C13-O15-H37 -177°,0.43
5,C1-C2-O3-C4 161°; C2-O3-C4-C5 58°; C11-C12-C13-O14 109°; C12-C13-O15-H37 178°,1.10

### CCO[C@@]12CC[C@@H]1C[C@@H](NC(=O)C1CCCCCC1)NC2

conformer,shape,ΔE (kcal/mol)
1,C1-C2-O3-C4 -170°; C2-O3-C4-C5 63°; C8-C9-N10-C11 -173°; C9-N10-C11-O12 8°; N10-C11-C13-C14 -138°,0.00
2,C1-C2-O3-C4 -167°; C2-O3-C4-C5 66°; C8-C9-N10-C11 -173°; C9-N10-C11-O12 8°; N10-C11-C13-C14 -133°,2.83
3,C1-C2-O3-C4 -60°; C2-O3-C4-C5 87°; C8-C9-N10-C11 -90°; C9-N10-C11-O12 -11°; N10-C11-C13-C14 -86°; O3 on C4 axial; C5 on C4 axial; C6 on C7 axial; N10 on C9 equatorial,2.99
4,C1-C2-O3-C4 -101°; C2-O3-C4-C5 -63°; C8-C9-N10-C11 -168°; C9-N10-C11-O12 -172°; N10-C11-C13-C14 -149°; O3 on C4 axial; C5 on C4 axial; C6 on C7 axial; N10 on C9 equatorial,3.16
5,C1-C2-O3-C4 -177°; C2-O3-C4-C5 -51°; C8-C9-N10-C11 -79°; C9-N10-C11-O12 -1°; N10-C11-C13-C14 134°,3.96

### CCO[C@@]12CC[C@@H]1C[C@H](NC(=O)C1CCCCCC1)NC2

conformer,shape,ΔE (kcal/mol)
1,C1-C2-O3-C4 -173°; C2-O3-C4-C5 69°; C8-C9-N10-C11 168°; C9-N10-C11-O12 -2°; N10-C11-C13-C14 -126°,0.00
2,C1-C2-O3-C4 -170°; C2-O3-C4-C5 71°; C8-C9-N10-C11 172°; C9-N10-C11-O12 -5°; N10-C11-C13-C14 104°,0.05
3,C1-C2-O3-C4 -170°; C2-O3-C4-C5 70°; C8-C9-N10-C11 72°; C9-N10-C11-O12 5°; N10-C11-C13-C14 78°,0.33
4,C1-C2-O3-C4 176°; C2-O3-C4-C5 -158°; C8-C9-N10-C11 79°; C9-N10-C11-O12 -2°; N10-C11-C13-C14 129°,1.02
5,C1-C2-O3-C4 113°; C2-O3-C4-C5 64°; C8-C9-N10-C11 79°; C9-N10-C11-O12 0°; N10-C11-C13-C14 56°,1.03

### CCO[C@@]12CC[C@H]1C[C@@H](NC(=O)C1CCCCCC1)NC2

conformer,shape,ΔE (kcal/mol)
1,C1-C2-O3-C4 -166°; C2-O3-C4-C5 78°; C8-C9-N10-C11 -71°; C9-N10-C11-O12 8°; N10-C11-C13-C14 -117°; O3 on C4 axial; C5 on C4 equatorial; C6 on C7 equatorial; N10 on C9 equatorial,0.00
2,C1-C2-O3-C4 -167°; C2-O3-C4-C5 78°; C8-C9-N10-C11 -74°; C9-N10-C11-O12 11°; N10-C11-C13-C14 79°; O3 on C4 axial; C5 on C4 equatorial; C6 on C7 equatorial; N10 on C9 equatorial,0.14
3,C1-C2-O3-C4 -165°; C2-O3-C4-C5 88°; C8-C9-N10-C11 -169°; C9-N10-C11-O12 10°; N10-C11-C13-C14 -51°; O3 on C4 axial; C5 on C4 equatorial; C6 on C7 equatorial; N10 on C9 equatorial,0.49
4,C1-C2-O3-C4 -168°; C2-O3-C4-C5 78°; C8-C9-N10-C11 -71°; C9-N10-C11-O12 9°; N10-C11-C13-C14 108°; O3 on C4 axial; C5 on C4 equatorial; C6 on C7 equatorial; N10 on C9 equatorial,0.89
5,C1-C2-O3-C4 164°; C2-O3-C4-C5 67°; C8-C9-N10-C11 -71°; C9-N10-C11-O12 8°; N10-C11-C13-C14 -95°; O3 on C4 axial; C5 on C4 equatorial; C6 on C7 equatorial; N10 on C9 equatorial,0.95

### CCO[C@@]12CC[C@H]1C[C@H](NC(=O)C1CCCCCC1)NC2

conformer,shape,ΔE (kcal/mol)
1,C1-C2-O3-C4 -166°; C2-O3-C4-C5 89°; C8-C9-N10-C11 174°; C9-N10-C11-O12 1°; N10-C11-C13-C14 133°; O3 on C4 axial; C5 on C4 equatorial; C6 on C7 equatorial; N10 on C9 axial; hydrogen bond N20-H···O12 2.26 Å,0.00
2,C1-C2-O3-C4 -63°; C2-O3-C4-C5 103°; C8-C9-N10-C11 175°; C9-N10-C11-O12 1°; N10-C11-C13-C14 126°; O3 on C4 axial; C5 on C4 equatorial; C6 on C7 equatorial; N10 on C9 axial; hydrogen bond N20-H···O12 2.26 Å,1.36
3,C1-C2-O3-C4 -168°; C2-O3-C4-C5 77°; C8-C9-N10-C11 165°; C9-N10-C11-O12 -4°; N10-C11-C13-C14 124°,1.84
4,C1-C2-O3-C4 -164°; C2-O3-C4-C5 80°; C8-C9-N10-C11 169°; C9-N10-C11-O12 171°; N10-C11-C13-C14 149°; O3 on C4 axial; C5 on C4 equatorial; C6 on C7 equatorial; N10 on C9 axial,2.47
5,C1-C2-O3-C4 -166°; C2-O3-C4-C5 86°; C8-C9-N10-C11 78°; C9-N10-C11-O12 0°; N10-C11-C13-C14 174°; O3 on C4 axial; C5 on C4 equatorial; C6 on C7 equatorial; N10 on C9 axial,3.17